## Computed geometry (gas phase, Å, at the energy minimum)

36
C10H18ClF3N2O2
F 4.2069 -0.2854 0.8800
C 0.7102 1.4921 2.0315
H -1.8513 -2.7020 -1.7280
H -1.6940 2.0427 0.8592
H 0.3568 1.8478 4.0125
C -2.0151 0.3822 -0.4951
C 4.1094 1.0509 0.8460
H -2.0018 -1.6261 0.2598
C 0.0593 0.8041 0.8211
H -2.0786 -0.2056 -3.2106
H 1.5037 -0.7933 0.4663
H -1.5241 -3.0851 -4.0584
C -1.6132 -1.0740 -0.5989
C -1.4522 0.9817 0.7874
O 2.8448 1.4711 0.9434
N -0.0196 1.2721 3.2715
H 0.6529 2.5633 1.8225
F 4.8842 1.5135 1.8334
H 2.3112 0.0788 2.3977
C 0.4336 -0.6549 0.5831
C -1.6070 -1.1754 -3.0541
O -0.1582 -1.1835 -0.5354
H -1.6324 0.9264 -1.3601
H 0.0343 0.3051 3.5617
C 2.1832 1.1402 2.1817
H -1.7032 -1.7081 -5.1403
H -3.0830 -2.2652 -4.1839
Cl 0.0370 -1.6944 2.0600
H 2.6276 1.7246 2.9867
H -3.1030 0.4416 -0.5141
H -0.5232 -1.0221 -3.0614
F 4.6041 1.4699 -0.3041
N -2.0740 -1.7165 -1.7792
H -1.8963 0.5001 1.6583
H 0.4760 1.2969 -0.0639
C -2.0050 -2.1133 -4.1762

Structure: CCN[C@@H]1CC[C@@H]([C@@H](N)COC(F)(F)F)[C@@H](Cl)O1

36
C10H18ClF3N2O2
H -1.4164 3.4593 -0.9020
H -1.3139 1.4196 1.3658
C -0.2063 -3.3531 3.1538
N -0.5388 3.3133 -1.3796
F 2.2396 0.9834 -4.4881
H -1.0933 -3.2471 3.7771
H 0.3987 -4.1688 3.5464
C 2.5731 1.5451 -3.3394
H -1.9082 -2.9662 0.3009
H 1.5137 -0.2200 -0.6151
H 0.3853 -2.4422 3.2336
O 0.0913 -1.3046 0.2315
H 0.3052 -3.6971 1.0973
H -0.7505 2.9450 -2.2989
H -2.3064 1.6591 -0.0665
C -1.5595 1.0055 0.3839
O 1.4648 1.7117 -2.6125
C 0.6692 -0.0720 0.0508
C -1.0796 -1.3331 1.0977
H 0.4870 2.8040 0.3438
H -2.9861 -0.3955 1.2237
C -0.5950 -3.6454 1.7162
F 3.1999 2.6963 -3.5993
Cl 1.4440 0.5123 1.6159
H -0.7492 -0.9921 2.0804
N -1.5531 -2.6649 1.1990
C 0.3112 2.3813 -0.6475
C -0.3008 0.9805 -0.4762
H -2.4689 -0.7816 -0.4189
C -2.1321 -0.3970 0.5480
H -0.5680 0.6148 -1.4741
C 1.6607 2.3519 -1.3315
F 3.4664 0.7525 -2.7311
H 2.3947 1.7914 -0.7556
H -1.0871 -4.6159 1.6647
H 2.0085 3.3693 -1.4941

Structure: CCN[C@@H]1CC[C@@H]([C@H](N)COC(F)(F)F)[C@@H](Cl)O1

36
C10H18ClF3N2O2
H 1.9650 4.4306 0.9221
H 0.9697 -2.5582 0.5368
H 1.0100 -0.3351 1.7091
O 1.3722 0.8232 -0.1384
C -1.2672 -0.1217 -0.6099
H -2.1673 -0.6116 -0.2405
C 1.2101 -0.3281 -0.8824
N 0.3177 -1.0473 1.9035
H 0.2615 2.0816 -1.3203
C -1.0195 1.1766 0.1540
Cl 1.2880 0.0347 -2.6727
C 0.1190 -1.8882 0.7253
H 0.5483 2.7159 1.4961
H 2.7658 4.7891 -1.3529
H 1.8873 3.3929 -1.9540
H -1.8161 1.8913 -0.0498
F -2.5136 -5.0935 1.1088
C -1.0752 -2.7695 1.0328
H -0.2087 -1.8290 -1.3542
H 2.7230 2.9518 0.3359
C -0.0773 -1.0833 -0.5701
H -1.9791 -2.1737 1.1412
C 1.8645 3.6170 0.2044
C 1.8741 4.1824 -1.2038
H 0.6633 -1.6054 2.6735
C -2.3528 -4.4128 -0.0323
C 0.2910 1.8043 -0.2663
F -3.4417 -3.6462 -0.1738
H -1.4562 0.1165 -1.6585
O -1.2217 -3.7018 -0.0508
H -0.9029 -3.3223 1.9565
H 2.0886 -0.9441 -0.7064
F -2.3230 -5.2750 -1.0313
N 0.6018 2.9439 0.5124
H 0.9974 4.8063 -1.3712
H -0.9957 0.9886 1.2274

Structure: CCN[C@@H]1CC[C@H]([C@@H](N)COC(F)(F)F)[C@@H](Cl)O1

24
C9H12O3
C 1.0408 0.1349 1.5027
H -2.3893 2.7357 2.5559
C 0.4875 -1.6760 -1.5432
O 0.4001 1.3746 1.5412
H 0.8793 -0.4993 2.3604
H 2.5523 -2.0386 -2.0157
C 1.7999 -0.1637 0.4840
C 1.9076 -1.1934 -1.7688
H -2.2214 -1.8548 -1.2115
O -0.3057 0.5393 -1.9518
O -1.4066 0.3632 2.4280
H -1.5745 3.0554 1.0061
C -1.8533 -0.8956 -0.8473
H -0.7493 3.4417 2.5084
H -2.5784 -0.1128 -1.0485
H 1.9299 -0.5143 -2.6232
C -0.8557 1.3630 2.0495
C -0.5354 -0.5561 -1.4884
H 3.5350 -0.1858 -0.6377
H -1.7093 -0.9867 0.2310
H 0.1789 -2.3339 -2.3609
C 2.4904 -0.4721 -0.5818
H 0.4136 -2.2668 -0.6281
C -1.4364 2.7420 2.0396

Structure: CC(=O)CCC=C=COC(C)=O

52
C18H30N2O2
H -2.0581 -4.4724 0.3513
H -0.2256 4.6464 4.4396
N -1.0026 -4.2323 -2.9038
H 2.3078 0.3219 -0.7022
C -0.4343 -2.8914 -2.8309
O 0.3390 -0.2315 -0.4422
C -1.4296 -1.7941 -3.2538
H 1.1517 -0.7632 -2.2544
C 1.3522 0.7627 -0.3879
H 1.8625 2.6595 -1.2462
H -1.7669 -0.1867 -1.8119
H -2.4397 -2.0840 -2.9689
C -0.9422 -2.7580 -0.3574
C 0.2390 -0.9298 -1.6700
H -1.4297 -1.6711 -4.3346
H -1.8431 -2.1501 -0.4857
H 0.9246 -0.5880 1.9999
C -0.9920 -0.5216 -2.5021
C 0.2085 4.7649 3.4453
H 0.6730 0.4265 4.1384
C 0.0685 -2.4298 -1.4531
H -2.8307 -3.9936 -1.9349
H 0.6344 3.8903 0.5691
C -1.3278 -4.2309 -0.4234
H -0.6202 4.8229 2.7401
C 1.2231 1.0396 3.4270
H -0.4459 -4.8536 -0.2432
C 1.0223 1.9607 -1.2861
H 0.9185 1.6422 -2.3236
C -1.9025 -4.5543 -1.7982
H -1.0989 3.6081 0.7197
H 1.0224 -2.9043 -1.2067
C -0.1463 3.1270 0.4921
H 0.4091 -2.8738 -3.5254
H -0.5944 2.2928 3.4708
H -0.5267 -2.4939 0.6145
H -0.2484 -4.9067 -2.9139
C 1.6108 0.2435 2.1635
C 1.0767 3.5692 3.1491
O 2.2821 3.6707 3.0536
N -0.1875 2.6774 -0.9009
H -0.7721 0.3092 -3.1712
H 2.1164 1.4122 3.9247
C 1.4354 1.2565 1.0422
H 2.2551 1.9820 1.0906
H -0.9763 2.0511 -1.0149
H 0.7992 5.6750 3.4102
C 0.1497 1.9757 1.4445
H -2.1599 -5.6101 -1.8787
H -0.6677 1.2524 1.3602
C 0.3658 2.2430 2.9556
H 2.6215 -0.1581 2.2243

Structure: CC(=O)[C@@H]1CC[C@@H]2[C@@H]1CNC[C@@H]2O[C@@H]1CC[C@@H]2NCCC[C@@H]21

52
C18H30N2O2
O -0.2246 -0.3652 -0.0869
C 1.0020 1.6253 0.3399
H 3.6775 -0.1306 1.6807
N -3.9628 -2.7274 -0.4338
C 3.8214 2.9587 0.6152
H 2.8484 1.2543 2.3895
H -1.0001 -1.8207 -1.8783
C -4.1227 -0.4182 -1.3760
C 2.3647 0.9385 0.3078
C -2.7370 -0.5535 -2.0021
H -5.7474 -1.7036 -0.7367
H -0.9056 -4.1067 -0.5623
H -1.6171 -2.4615 1.8459
H 2.5722 2.4219 -2.4301
C -1.7096 -3.6144 -0.0158
C -2.6303 -2.9122 -1.0094
C 2.7350 0.4193 1.6908
H -0.3404 -0.5612 2.6133
C -0.0669 0.6839 0.8583
H 1.6576 -1.2965 1.6475
H -2.2421 -4.3763 0.5512
H 5.2936 1.6299 1.4412
H -2.8546 -0.8535 -3.0471
H 5.9242 2.8238 0.3222
H -4.7536 0.2218 -1.9955
H 4.0939 1.4924 -0.9017
H -2.7584 -3.4896 -1.9281
C 5.2079 2.6711 1.1312
C 0.8707 2.1811 -1.0709
C -4.7694 -1.7900 -1.2101
H -3.8791 -2.3868 0.5180
H -1.0239 1.2122 0.9671
N 1.6993 -0.4659 2.2268
H -4.0549 0.0621 -0.3956
H 1.0665 2.4621 1.0444
H 0.5682 1.3770 -1.7421
H 5.4445 3.3327 1.9588
C -1.8917 -1.5979 -1.2832
H -2.1363 -0.5665 0.6069
H -4.9284 -2.2381 -2.1956
H 2.3671 3.7503 -1.2929
C 0.3813 0.1589 2.2277
H -0.0696 -2.6164 1.0386
C 2.2969 2.6705 -1.4069
C -1.3796 -1.1685 0.0923
H 0.4031 1.0002 2.9259
C -1.1371 -2.4865 0.8674
H 0.1336 2.9799 -1.1452
H -2.2121 0.4045 -2.0066
O 3.1841 3.9130 1.0103
H 2.2833 0.0774 -0.3635
C 3.2584 1.9849 -0.4025

Structure: CC(=O)[C@@H]1CC[C@@H]2[C@@H]1CNC[C@@H]2O[C@@H]1CC[C@H]2NCCC[C@H]21